Electron affinities of radicals, calculated (gas phase, 298.15 K, ±2 kJ/mol):

| radical | anion | electron affinity (kJ/mol) |
| --- | --- | --- |
| CC(C)CN=C[CH]C(=O)O | CC(C)CN=C[CH-]C(=O)O | 245.3 |
| CC(C)CN=CCC([O])=O | CC(C)CN=CCC(=O)[O-] | 353.1 |